**Isomers of C8H18N2S (calculated, gas phase, 298.15 K, machine-learned potential, ±0.02 eV)**

isomer,enthalpy above the lowest of these (eV)
CS[C@@H]1NC[C@H](C(C)(C)C)N1,0.000
CN[C@@]1(C(C)C)CCNCS1,0.137
CC[C@@H]1CNC[C@@H](N)CSC1,0.169
CN(C)[C@@H]1CCCSC[C@H]1N,0.307